## Bond dissociation enthalpies, calculated (gas phase, 298.15 K, some bonds left out, machine-learned potential, ±0.5 kcal/mol)

### COOC(C)CCCl

bond: radicals formed | bond dissociation enthalpy (kcal/mol)
C-H: [CH2]C(CCCl)OOC + hydrogen atom, [H] | 103.2
C-H: COOC(C)[CH]CCl + hydrogen atom, [H] | 99.8
C-H: COOC(C)C[CH]Cl + hydrogen atom, [H] | 98.0
C-C: [CH2]C(C)OOC + [CH2]Cl | 90.6
C-Cl: [CH2]CC(C)OOC + chlorine atom, [Cl] | 85.8
C-O: CO[O] + C[CH]CCCl | 71.2
C-O: methyl radical, [CH3] + CC(CCCl)O[O] | 67.0
O-O: methoxy radical, C[O] + CC([O])CCCl | 39.4

### COOC(C)CCS

C-H: [CH2]C(CCS)OOC + hydrogen atom, [H] | 102.8
C-H: COOC(C)[CH]CS + hydrogen atom, [H] | 98.6
C-H: COOC(C)C[CH]S + hydrogen atom, [H] | 93.9
S-H: COOC(C)CC[S] + hydrogen atom, [H] | 86.6
C-C: [CH2]C(C)OOC + [CH2]S | 84.9
C-S: [CH2]CC(C)OOC + sulfanyl radical, [SH] | 75.2
C-O: CO[O] + C[CH]CCS | 70.7
C-O: methyl radical, [CH3] + CC(CCS)O[O] | 66.3
O-O: methoxy radical, C[O] + CC([O])CCS | 39.0